Reaction enthalpies from bond strengths, computed (isolated molecules, 298.15 K, bond dissociation enthalpies in kcal/mol, ±0.5 kcal/mol)

CN(CCl)C(=O)CN + chloromethane, CCl → CN(C)CCl + NCC(=O)Cl: ΔH 6.8 kcal/mol
  broken: N-C in CN(CCl)C(=O)CN 91.6, C-Cl in chloromethane, CCl 83.6
  formed: N-C in CN(C)CCl 84.0, C-Cl in NCC(=O)Cl 84.4

CC(N)CCBr + hydrogen bromide, Br → BrCCBr + ethylamine, CCN: ΔH 8.1 kcal/mol
  broken: C-C in CC(N)CCBr 81.1, Br-H in hydrogen bromide, Br 87.2
  formed: C-Br in BrCCBr 68.5, C-H in ethylamine, CCN 91.7